# Computed conformers (isolated molecules, atoms numbered as in the SMILES, hydrogens last, machine-learned potential, ±0.1 kcal/mol)

## CO[C@@H]1NCS[C@@](Cl)(OC(=O)c2nnc(C(=O)O)o2)[C@@H]1F

| conformer | shape | ΔE (kcal/mol) |
| --- | --- | --- |
| 1 | C1-O2-C3-N4 -70°; S6-C7-O9-C10 -60°; C7-O9-C10-O11 -7°; O9-C10-C12-N13 -12°; N14-C15-C16-O17 -180°; O2 on C3 equatorial; Cl8 on C7 equatorial; O9 on C7 axial; F21 on C20 axial; hydrogen bond O18-H···N14 2.20 Å | 0.00 |
| 2 | C1-O2-C3-N4 -70°; S6-C7-O9-C10 -60°; C7-O9-C10-O11 -5°; O9-C10-C12-N13 173°; N14-C15-C16-O17 177°; O2 on C3 equatorial; Cl8 on C7 equatorial; O9 on C7 axial; F21 on C20 axial | 1.23 |
| 3 | C1-O2-C3-N4 -156°; S6-C7-O9-C10 -180°; C7-O9-C10-O11 -5°; O9-C10-C12-N13 176°; N14-C15-C16-O17 -178°; O2 on C3 equatorial; Cl8 on C7 equatorial; O9 on C7 axial; F21 on C20 axial | 4.46 |
| 4 | C1-O2-C3-N4 -69°; S6-C7-O9-C10 36°; C7-O9-C10-O11 13°; O9-C10-C12-N13 8°; N14-C15-C16-O17 -179°; O2 on C3 equatorial; Cl8 on C7 equatorial; O9 on C7 axial; F21 on C20 axial; hydrogen bond O18-H···N14 2.20 Å | 4.78 |
| 5 | C1-O2-C3-N4 -72°; S6-C7-O9-C10 -61°; C7-O9-C10-O11 4°; O9-C10-C12-N13 177°; N14-C15-C16-O17 -4°; O2 on C3 axial; Cl8 on C7 axial; O9 on C7 equatorial; F21 on C20 equatorial | 5.96 |

## CO[C@@H]1NCS[C@@](Cl)(OC(=O)c2nnc(C(=O)O)o2)[C@H]1F

| conformer | shape | ΔE (kcal/mol) |
| --- | --- | --- |
| 1 | C1-O2-C3-N4 -76°; S6-C7-O9-C10 -60°; C7-O9-C10-O11 -9°; O9-C10-C12-N13 -15°; N14-C15-C16-O17 178°; O2 on C3 equatorial; Cl8 on C7 equatorial; O9 on C7 axial; F21 on C20 equatorial | 0.00 |
| 2 | C1-O2-C3-N4 -68°; S6-C7-O9-C10 176°; C7-O9-C10-O11 -2°; O9-C10-C12-N13 -3°; N14-C15-C16-O17 180°; O2 on C3 axial; Cl8 on C7 axial; O9 on C7 equatorial; F21 on C20 axial | 1.41 |
| 3 | C1-O2-C3-N4 -67°; S6-C7-O9-C10 176°; C7-O9-C10-O11 -2°; O9-C10-C12-N13 1°; N14-C15-C16-O17 2°; O2 on C3 axial; Cl8 on C7 axial; O9 on C7 equatorial; F21 on C20 axial | 2.12 |
| 4 | C1-O2-C3-N4 -68°; S6-C7-O9-C10 175°; C7-O9-C10-O11 0°; O9-C10-C12-N13 176°; N14-C15-C16-O17 -2°; O2 on C3 axial; Cl8 on C7 axial; O9 on C7 equatorial; F21 on C20 axial | 2.63 |